# Computed enthalpies of homolysis (gas phase, 298.15 K, some bonds left out, ±0.02 eV)

## CC(C)(C)C1CN(F)CCO1

bond: radicals formed | enthalpy of homolysis (eV)
- C-H: [CH2]C(C)(C)C1CN(F)CCO1 + [H] (hydrogen atom) | 4.368
- C-H: CC(C)(C)C1CN(F)C[CH]O1 + [H] (hydrogen atom) | 4.211
- C-H: CC(C)(C)[C]1CN(F)CCO1 + [H] (hydrogen atom) | 4.161
- C-H: CC(C)(C)C1[CH]N(F)CCO1 + [H] (hydrogen atom) | 4.139
- C-C: [CH3] (methyl radical) + C[C](C)C1CN(F)CCO1 | 3.731
- C-C: C[C](C)C (tert-butyl radical) + FN1C[CH]OCC1 | 3.659
- F-N: CC(C)(C)C1C[N]CCO1 + [F] (fluorine atom) | 3.041

## CC(C)(C)C1CN(N)CCO1

- C-H: [CH2]C(C)(C)C1CN(N)CCO1 + [H] (hydrogen atom) | 4.416
- C-H: CC(C)(C)C1CN(N)C[CH]O1 + [H] (hydrogen atom) | 4.217
- C-H: CC(C)(C)[C]1CN(N)CCO1 + [H] (hydrogen atom) | 4.154
- C-H: CC(C)(C)C1CN(N)[CH]CO1 + [H] (hydrogen atom) | 4.071
- C-H: CC(C)(C)C1[CH]N(N)CCO1 + [H] (hydrogen atom) | 4.046
- C-C: [CH3] (methyl radical) + C[C](C)C1CN(N)CCO1 | 3.780
- C-C: C[C](C)C (tert-butyl radical) + NN1C[CH]OCC1 | 3.689
- N-H: CC(C)(C)C1CN([NH])CCO1 + [H] (hydrogen atom) | 3.547
- N-N: CC(C)(C)C1C[N]CCO1 + [NH2] (amino radical) | 2.761

## CC(C)(C)C1CN(S(C)(=O)=O)CCO1

- C-H: [CH2]S(=O)(=O)N1CCOC(C(C)(C)C)C1 + [H] (hydrogen atom) | 4.488
- C-H: [CH2]C(C)(C)C1CN(S(C)(=O)=O)CCO1 + [H] (hydrogen atom) | 4.425
- C-H: CC(C)(C)C1CN(S(C)(=O)=O)C[CH]O1 + [H] (hydrogen atom) | 4.242
- C-H: CC(C)(C)C1CN(S(C)(=O)=O)[CH]CO1 + [H] (hydrogen atom) | 4.223
- C-H: CC(C)(C)[C]1CN(S(C)(=O)=O)CCO1 + [H] (hydrogen atom) | 4.192
- C-C: [CH3] (methyl radical) + C[C](C)C1CN(S(C)(=O)=O)CCO1 | 3.784
- C-C: C[C](C)C (tert-butyl radical) + CS(=O)(=O)N1C[CH]OCC1 | 3.747
- C-S: CC(C)(C)C1CN([S](=O)=O)CCO1 + [CH3] (methyl radical) | 3.197
- N-S: CC(C)(C)C1C[N]CCO1 + C[S](=O)=O | 3.122

## CC(C)(C)C1CNCCO1

- C-H: [CH2]C(C)(C)C1CNCCO1 + [H] (hydrogen atom) | 4.418
- C-H: CC(C)(C)C1CNC[CH]O1 + [H] (hydrogen atom) | 4.215
- C-H: CC(C)(C)[C]1CNCCO1 + [H] (hydrogen atom) | 4.156
- N-H: CC(C)(C)C1C[N]CCO1 + [H] (hydrogen atom) | 4.091
- C-H: CC(C)(C)C1CN[CH]CO1 + [H] (hydrogen atom) | 4.026
- C-H: CC(C)(C)C1[CH]NCCO1 + [H] (hydrogen atom) | 4.000
- C-C: [CH3] (methyl radical) + C[C](C)C1CNCCO1 | 3.777
- C-C: C[C](C)C (tert-butyl radical) + [CH]1CNCCO1 | 3.697

## CC(C)(C)N1CCOC(C#N)C1

- C-C: CC(C)(C)N1C[CH]OCC1 + [C]#N | 5.017
- C-H: [CH2]C(C)(C)N1CCOC(C#N)C1 + [H] (hydrogen atom) | 4.398
- C-H: CC(C)(C)N1C[CH]OC(C#N)C1 + [H] (hydrogen atom) | 4.270
- C-H: CC(C)(C)N1[CH]COC(C#N)C1 + [H] (hydrogen atom) | 4.016
- C-H: CC(C)(C)N1[CH]C(C#N)OCC1 + [H] (hydrogen atom) | 3.968
- C-C: [CH3] (methyl radical) + C[C](C)N1CCOC(C#N)C1 | 3.549
- C-N: C[C](C)C (tert-butyl radical) + N#CC1C[N]CCO1 | 3.383

## CC(C)(C)N1CCOC(C(=O)O)C1

- O-H: CC(C)(C)N1CCOC(C([O])=O)C1 + [H] (hydrogen atom) | 4.798
- C-O: CC(C)(C)N1CCOC([C]=O)C1 + [OH] (hydroxyl radical) | 4.738
- C-H: [CH2]C(C)(C)N1CCOC(C(=O)O)C1 + [H] (hydrogen atom) | 4.397
- C-H: CC(C)(C)N1C[CH]OC(C(=O)O)C1 + [H] (hydrogen atom) | 4.298
- C-H: CC(C)(C)N1[CH]COC(C(=O)O)C1 + [H] (hydrogen atom) | 4.099
- C-H: CC(C)(C)N1[CH]C(C(=O)O)OCC1 + [H] (hydrogen atom) | 3.995
- C-C: CC(C)(C)N1C[CH]OCC1 + O=[C]O | 3.897
- C-C: [CH3] (methyl radical) + C[C](C)N1CCOC(C(=O)O)C1 | 3.548
- C-N: C[C](C)C (tert-butyl radical) + O=C(O)C1C[N]CCO1 | 3.374

## CC(C)(C)N1CCOC(C(F)(F)F)C1

- C-F: CC(C)(C)N1CCOC([C](F)F)C1 + [F] (fluorine atom) | 5.523
- C-H: [CH2]C(C)(C)N1CCOC(C(F)(F)F)C1 + [H] (hydrogen atom) | 4.397
- C-H: CC(C)(C)N1C[CH]OC(C(F)(F)F)C1 + [H] (hydrogen atom) | 4.243
- C-C: CC(C)(C)N1C[CH]OCC1 + F[C](F)F | 4.185
- C-H: CC(C)(C)N1CCO[C](C(F)(F)F)C1 + [H] (hydrogen atom) | 4.181
- C-H: CC(C)(C)N1[CH]COC(C(F)(F)F)C1 + [H] (hydrogen atom) | 4.014
- C-H: CC(C)(C)N1[CH]C(C(F)(F)F)OCC1 + [H] (hydrogen atom) | 4.002
- C-C: [CH3] (methyl radical) + C[C](C)N1CCOC(C(F)(F)F)C1 | 3.546
- C-N: C[C](C)C (tert-butyl radical) + FC(F)(F)C1C[N]CCO1 | 3.346

## CC(C)(C)N1CCOC(C=O)C1

- C-H: [CH2]C(C)(C)N1CCOC(C=O)C1 + [H] (hydrogen atom) | 4.422
- C-H: CC(C)(C)N1C[CH]OC(C=O)C1 + [H] (hydrogen atom) | 4.195
- C-H: CC(C)(C)N1[CH]COC(C=O)C1 + [H] (hydrogen atom) | 3.998
- C-H: CC(C)(C)N1[CH]C(C=O)OCC1 + [H] (hydrogen atom) | 3.982
- C-H: CC(C)(C)N1CCOC([C]=O)C1 + [H] (hydrogen atom) | 3.884
- C-C: [CH3] (methyl radical) + C[C](C)N1CCOC(C=O)C1 | 3.536
- C-C: CC(C)(C)N1C[CH]OCC1 + [CH]=O (formyl radical) | 3.512
- C-N: C[C](C)C (tert-butyl radical) + O=CC1C[N]CCO1 | 3.337